Proton affinities of CC(=O)c1cc(C)on1, computed (gas phase, 298.15 K, from a machine-learned potential, ±2 kJ/mol):

ion formed	atom	proton affinity (kJ/mol)
CC(=O)c1cc(C)o[nH+]1	N	860
CC(=[OH+])c1cc(C)on1	O	828